**Enthalpies of isomers (calculated, isolated molecules, 298.15 K)**

C7H13NOS (±0.009 eV):

isomer	relative enthalpy (eV)
C[S@@](=O)/C=N\CC1CCC1	0.092
C[S@@](=O)/C=N/CC1CCC1	0.000

C12H17ClN4O4 (±0.013 eV):

isomer	relative enthalpy (eV)
NNc1cc([C@@H](O)[C@@H]2CCC[C@](Cl)(C(=O)O)[C@H]2O)ncn1	0.049
NNc1cc([C@@H](O)[C@@H]2CCC[C@@](Cl)(C(=O)O)[C@H]2O)ncn1	0.030
NNc1cc([C@@H](O)[C@@H]2CCC[C@@](Cl)(C(=O)O)[C@@H]2O)ncn1	0.028
NNc1cc([C@@H](O)[C@@H]2CCC[C@](Cl)(C(=O)O)[C@@H]2O)ncn1	0.000

C7H10N4O2 (±0.02 eV):

isomer	relative enthalpy (eV)
COC[C@@]1(/C=N/O)Cc2n[nH]nc21	6.216
CCOc1nnc(/C=N/O)cc1N	3.586
O=C(N[C@@H]1CCNC1)c1cnno1	2.945
COC(=O)c1ncnnc1N(C)C	2.832
COC(=O)N(C)/C=C/c1nnc[nH]1	1.778
NC(=O)OCCc1cc(N)cnn1	1.274
CC(=O)c1cn[nH]c1N(C)C(N)=O	0.942
CC(=O)Nc1cc(NC(C)=O)[nH]n1	0.528
CC(=O)Oc1cc(N)nc(CN)n1	0.458
CCOc1ncc(C(N)=O)c(N)n1	0.000